Conformers of OB(O)/C=C/c1occc1Br (computed, gas phase, atoms numbered as in the SMILES, hydrogens last, ±0.1 kcal/mol):

| conformer | shape | ΔE (kcal/mol) |
| --- | --- | --- |
| 1 | H12-O1-B2-O3 0°; O1-B2-O3-H13 0°; O1-B2-C4-C5 179°; C4-C5-C6-O7 -1° | 0.00 |
| 2 | H12-O1-B2-O3 0°; O1-B2-O3-H13 0°; O1-B2-C4-C5 0°; C4-C5-C6-O7 180° | 1.51 |

17
OB(O)/C=C/c1occc1Br conformer 1, 0.00 kcal/mol
O -1.3778 -2.7531 -2.3164
B -1.5754 -1.6009 -1.6064
O -2.7647 -0.9247 -1.5594
C -0.3741 -1.0325 -0.8088
C -0.4704 0.1038 -0.0941
C 0.5982 0.6913 0.6680
O 1.8122 0.0684 0.7044
C 2.6317 0.8195 1.4815
C 1.9899 1.9155 1.9548
C 0.6704 1.8272 1.4238
Br -0.7123 3.0439 1.7040
H -2.1429 -3.0788 -2.7908
H -3.4756 -1.3084 -2.0723
H 0.5758 -1.5538 -0.8212
H -1.4056 0.6496 -0.0637
H 3.6325 0.4494 1.6046
H 2.3882 2.6838 2.5919

17
OB(O)/C=C/c1occc1Br conformer 2, 1.51 kcal/mol
O -1.5829 2.9085 -0.0783
B -1.2523 2.1575 -1.1745
O -1.5391 2.5194 -2.4618
C -0.5085 0.8148 -0.9534
C -0.1895 0.3922 0.2842
C 0.4949 -0.8252 0.6431
O 0.6962 -1.0007 1.9876
C 1.3419 -2.1770 2.1610
C 1.5723 -2.7826 0.9707
C 1.0239 -1.9064 -0.0088
Br 1.0501 -2.2275 -1.8433
H -2.0392 3.7282 -0.2668
H -1.9985 3.3537 -2.5595
H -0.2421 0.2082 -1.8088
H -0.4590 1.0062 1.1363
H 1.5678 -2.4470 3.1757
H 2.0640 -3.7222 0.7965